Calculated conformers (isolated molecules, atoms numbered as in the SMILES, hydrogens last, ±0.4 kJ/mol)

C=CCc1cc(CC)on1:

conformer,shape,energy above the lowest (kJ/mol)
1,C1-C2-C3-C4 -120°; C2-C3-C4-C5 58°; C5-C6-C7-C8 -114°,0.00
2,C1-C2-C3-C4 -118°; C2-C3-C4-C5 59°; C5-C6-C7-C8 117°,0.06
3,C1-C2-C3-C4 -8°; C2-C3-C4-C5 -67°; C5-C6-C7-C8 114°,1.61
4,C1-C2-C3-C4 -8°; C2-C3-C4-C5 -66°; C5-C6-C7-C8 -112°,1.74
5,C1-C2-C3-C4 121°; C2-C3-C4-C5 62°; C5-C6-C7-C8 -110°,3.44

C=CCc1cc(CCO)no1:

conformer,shape,energy above the lowest (kJ/mol)
1,C1-C2-C3-C4 119°; C2-C3-C4-C5 -17°; C5-C6-C7-C8 -172°; C6-C7-C8-O9 -64°; C7-C8-O9-H22 66°; hydrogen bond O9-H···N10 2.14 Å,0.00
2,C1-C2-C3-C4 121°; C2-C3-C4-C5 -111°; C5-C6-C7-C8 172°; C6-C7-C8-O9 64°; C7-C8-O9-H22 -66°; hydrogen bond O9-H···N10 2.14 Å,1.71
3,C1-C2-C3-C4 -2°; C2-C3-C4-C5 -100°; C5-C6-C7-C8 -172°; C6-C7-C8-O9 -64°; C7-C8-O9-H22 66°; hydrogen bond O9-H···N10 2.14 Å,1.85
4,C1-C2-C3-C4 0°; C2-C3-C4-C5 102°; C5-C6-C7-C8 -171°; C6-C7-C8-O9 -64°; C7-C8-O9-H22 66°; hydrogen bond O9-H···N10 2.14 Å,1.85